Computed bond dissociation enthalpies (gas phase, 298.15 K, ±0.6 kcal/mol)

O=S(=O)(CS)NCBr:

bond  radicals formed            bond dissociation enthalpy (kcal/mol)
C-S   O=[S](=O)NCBr + [CH2]S     69.4
C-S   [CH2]S(=O)(=O)NCBr + [SH]  76.9
N-S   O=[S](=O)CS + [NH]CBr      76.9
C-N   [NH]S(=O)(=O)CS + [CH2]Br  91.4
C-Br  [CH2]NS(=O)(=O)CS + [Br]   67.1
C-H   O=S(=O)([CH]S)NCBr + [H]   93.1
S-H   O=S(=O)(C[S])NCBr + [H]    88.5
N-H   O=S(=O)(CS)[N]CBr + [H]    107.4
C-H   O=S(=O)(CS)N[CH]Br + [H]   97.5

O=S(=O)(CS)NCCc1ccccc1:

bond  radicals formed                    bond dissociation enthalpy (kcal/mol)
C-S   O=[S](=O)NCCc1ccccc1 + [CH2]S      67.8
C-S   [CH2]S(=O)(=O)NCCc1ccccc1 + [SH]   76.8
N-S   O=[S](=O)CS + [NH]CCc1ccccc1       77.5
C-N   [NH]S(=O)(=O)CS + [CH2]Cc1ccccc1   92.5
C-C   [CH2]NS(=O)(=O)CS + [CH2]c1ccccc1  74.4
C-C   [CH2]CNS(=O)(=O)CS + [c]1ccccc1    105.3
C-H   O=S(=O)([CH]S)NCCc1ccccc1 + [H]    92.6
S-H   O=S(=O)(C[S])NCCc1ccccc1 + [H]     88.4
N-H   O=S(=O)(CS)[N]CCc1ccccc1 + [H]     102.8
C-H   O=S(=O)(CS)N[CH]Cc1ccccc1 + [H]    94.1
C-H   O=S(=O)(CS)NC[CH]c1ccccc1 + [H]    90.6
C-H   O=S(=O)(CS)NCCc1[c]cccc1 + [H]     112.4
C-H   O=S(=O)(CS)NCCc1c[c]ccc1 + [H]     112.6
C-H   O=S(=O)(CS)NCCc1cc[c]cc1 + [H]     113.0

O=S(=O)(CS)NCc1ccccc1:

bond  radicals formed                  bond dissociation enthalpy (kcal/mol)
C-S   O=[S](=O)NCc1ccccc1 + [CH2]S     68.9
C-S   [CH2]S(=O)(=O)NCc1ccccc1 + [SH]  77.7
N-S   O=[S](=O)CS + [NH]Cc1ccccc1      78.1
C-N   [NH]S(=O)(=O)CS + [CH2]c1ccccc1  79.7
C-C   [CH2]NS(=O)(=O)CS + [c]1ccccc1   99.3
C-H   O=S(=O)([CH]S)NCc1ccccc1 + [H]   93.7
S-H   O=S(=O)(C[S])NCc1ccccc1 + [H]    88.3
N-H   O=S(=O)(CS)[N]Cc1ccccc1 + [H]    103.8
C-H   O=S(=O)(CS)N[CH]c1ccccc1 + [H]   85.0
C-H   O=S(=O)(CS)NCc1[c]cccc1 + [H]    113.6
C-H   O=S(=O)(CS)NCc1c[c]ccc1 + [H]    112.9
C-H   O=S(=O)(CS)NCc1cc[c]cc1 + [H]    113.1

O=S(=O)(Cc1ccccc1)NCC(F)(F)F:

bond  radicals formed                         bond dissociation enthalpy (kcal/mol)
C-S   O=[S](=O)NCC(F)(F)F + [CH2]c1ccccc1     64.6
C-C   [CH2]S(=O)(=O)NCC(F)(F)F + [c]1ccccc1   106.5
N-S   O=[S](=O)Cc1ccccc1 + [NH]CC(F)(F)F      75.6
C-N   [NH]S(=O)(=O)Cc1ccccc1 + [CH2]C(F)(F)F  90.3
C-C   [CH2]NS(=O)(=O)Cc1ccccc1 + F[C](F)F     95.4
C-F   O=S(=O)(Cc1ccccc1)NC[C](F)F + [F]       127.8
C-H   O=S(=O)([CH]c1ccccc1)NCC(F)(F)F + [H]   92.7
C-H   O=S(=O)(Cc1[c]cccc1)NCC(F)(F)F + [H]    113.7
C-H   O=S(=O)(Cc1c[c]ccc1)NCC(F)(F)F + [H]    113.0
C-H   O=S(=O)(Cc1cc[c]cc1)NCC(F)(F)F + [H]    113.0
N-H   O=S(=O)(Cc1ccccc1)[N]CC(F)(F)F + [H]    102.8
C-H   O=S(=O)(Cc1ccccc1)N[CH]C(F)(F)F + [H]   96.0